## Heats of reaction, computed (gas phase, 298.15 K, ±0.8 kcal/mol)

reaction	type	ΔH (kcal/mol)
CC1CCCCC1C + ClCl (chlorine) ⇌ CC1CCCC(Cl)C1C + Cl (hydrogen chloride)	chlorination of a saturated carbon	-31.9
CC1CCCCC1C + ClCl (chlorine) ⇌ CC1CCCCC1(C)Cl + Cl (hydrogen chloride)	chlorination of a saturated carbon	-33.8
CC(=O)C[SiH2]Cc1ccc(N)cc1 + O[N+](=O)[O-] (nitric acid) ⇌ CC(=O)C[SiH2]Cc1ccc(N)cc1[N+](=O)[O-] + O (water)	nitration of the aromatic ring with nitric acid	-29.5
CC(=O)C[SiH2]Cc1ccc(N)cc1 + ClCl (chlorine) ⇌ CC(=O)C(Cl)[SiH2]Cc1ccc(N)cc1 + Cl (hydrogen chloride)	chlorination of a saturated carbon	-25.4
CC(=O)C[SiH2]Cc1ccc(N)cc1 + O (water) ⇌ CC(O)(O)C[SiH2]Cc1ccc(N)cc1	hydration of the carbonyl group	-2.6
CC(=O)C[SiH2]Cc1ccc(N)cc1 + ClCl (chlorine) ⇌ CC(=O)C[SiH2]Cc1ccc(N)c(Cl)c1 + Cl (hydrogen chloride)	chlorination of the aromatic ring	-30.8
CC(=O)C[SiH2]Cc1ccc(N)cc1 + ClCl (chlorine) ⇌ Nc1ccc(C[SiH2]CC(=O)CCl)cc1 + Cl (hydrogen chloride)	chlorination of a saturated carbon	-25.8
CC(=O)C[SiH2]Cc1ccc(N)cc1 + C (methane) ⇌ CC(C)=O (acetone) + C[SiH2]Cc1ccc(N)cc1	exchange of groups with methane	3.9
CC(=O)C[SiH2]Cc1ccc(N)cc1 + ClCl (chlorine) ⇌ CC(=O)C[SiH2]Cc1ccc(N)cc1Cl + Cl (hydrogen chloride)	chlorination of the aromatic ring	-30.6
CC(=O)C[SiH2]Cc1ccc(N)cc1 + [H][H] (hydrogen) ⇌ CC(O)C[SiH2]Cc1ccc(N)cc1	hydrogenation of the C=O bond	-9.8
OB(O)C1CNCOC1 + ClCl (chlorine) ⇌ OB(O)C1CNCOC1Cl + Cl (hydrogen chloride)	chlorination of a saturated carbon	-29.7
OB(O)C1CNCOC1 + ClCl (chlorine) ⇌ OB(O)C1CNC(Cl)OC1 + Cl (hydrogen chloride)	chlorination of a saturated carbon	-34.2
N#CN1CCC(C(F)(F)F)CC1=O + ClCl (chlorine) ⇌ N#CN1CC(Cl)C(C(F)(F)F)CC1=O + Cl (hydrogen chloride)	chlorination of a saturated carbon	-26.0
N#CN1CCC(C(F)(F)F)CC1=O + O (water) ⇌ NC(=O)N1CCC(C(F)(F)F)CC1=O	addition of water to the C≡N bond	-36.4
N#CN1CCC(C(F)(F)F)CC1=O + C (methane) ⇌ CC1CCN(C#N)C(=O)C1 + FC(F)F (fluoroform)	exchange of groups with methane	6.6
N#CN1CCC(C(F)(F)F)CC1=O + ClCl (chlorine) ⇌ N#CN1C(=O)CC(C(F)(F)F)CC1Cl + Cl (hydrogen chloride)	chlorination of a saturated carbon	-29.2
CC(=O)NC1CCCC(F)N1 + ClCl (chlorine) ⇌ CC(=O)NC1CCCC(F)(Cl)N1 + Cl (hydrogen chloride)	chlorination of a saturated carbon	-26.8
CC(=O)NC1CCCC(F)N1 + O (water) ⇌ CC(=O)O (acetic acid) + NC1CCCC(F)N1	hydrolysis of the C(=O)-N bond	7.9
CC(=O)NC1CCCC(F)N1 + ClCl (chlorine) ⇌ CC(=O)NC1(Cl)CCCC(F)N1 + Cl (hydrogen chloride)	chlorination of a saturated carbon	-31.0
CC(=O)NC1CCCC(F)N1 + C (methane) ⇌ CC (ethane) + O=CNC1CCCC(F)N1	exchange of groups with methane	8.9